Computed reaction enthalpies from bond strengths (isolated molecules, 298.15 K, bond dissociation enthalpies in kcal/mol, machine-learned potential, ±0.5 kcal/mol):

c1cocn1 + F -> Fc1ncco1 + [H][H]; broken C-H in c1cocn1 119.1, F-H in F 136.3; formed C-F in Fc1ncco1 131.4, H-H in [H][H] 104.1; ΔH 255.4 - 235.5 = 19.9 kcal/mol

C#Cc1ccc(C#N)o1 + ClCl -> C#CCl + N#Cc1ccc(Cl)o1; broken C-C in C#Cc1ccc(C#N)o1 146.4, Cl-Cl in ClCl 57.8; formed C-Cl in C#CCl 109.6, C-Cl in N#Cc1ccc(Cl)o1 100.8; ΔH 204.2 - 210.4 = -6.2 kcal/mol

C#Cc1ccc(F)o1 + Cl -> C#CCl + Fc1ccco1; broken C-C in C#Cc1ccc(F)o1 147.6, Cl-H in Cl 103.0; formed C-Cl in C#CCl 109.6, C-H in Fc1ccco1 121.1; ΔH 250.6 - 230.7 = 19.9 kcal/mol